One bond to hydrogen stretched or pressed: computed positions (Å) and forces (eV/Å, ±0.009); atoms in the order of the SMILES, hydrogens last

molecule                           bond    relaxed length (Å)  length (Å)  force on H, away from its neighbour (eV/Å)  energy above the relaxed shape (eV)
CC(=O)N[C@H](Cl)C[C@H]1CO1         C5–H15  1.085               0.999       3.764                                       0.148
CC(=O)C[C@H]1C(=O)N[C@@H]1CCO      C5–H18  1.089               0.958       6.370                                       0.363
C#CC/C(O)=C\C(C)(C)C               C9–H19  1.091               1.309       -3.935                                      0.528
C/N=C(/C)C(C)C                     C6–H16  1.089               1.307       -3.954                                      0.529
CC[C@H]1C(=O)NC(=O)[C@@H]1c1cccs1  C1–H16  1.088               0.958       6.377                                       0.365
COC/C=C\N(C)C                      C7–H18  1.087               0.958       6.391                                       0.365

CC(=O)N[C@H](Cl)C[C@H]1CO1

{"atoms": ["C", "C", "O", "N", "C", "Cl", "C", "C", "C", "O", "H", "H", "H", "H", "H", "H", "H", "H", "H", "H"],
 "positions": [[-1.96, 0.464, -2.471], [-1.763, 0.984, -1.072], [-2.483, 1.816, -0.559], [-0.689, 0.445, -0.409], [-0.293, 0.936, 0.857], [0.746, 2.433, 0.703], [0.471, -0.109, 1.65], [1.751, -0.537, 0.993], [2.142, -1.942, 0.929], [1.606, -1.289, -0.227], [-1.319, 1.028, -3.148], [-2.994, 0.617, -2.761], [-1.7, -0.59, -2.551], [-0.065, -0.187, -0.884], [-1.104, 1.263, 1.34], [-0.184, -0.974, 1.771], [0.696, 0.295, 2.637], [2.531, 0.212, 0.94], [3.188, -2.204, 0.854], [1.492, -2.69, 1.367]],
 "forces": [[0.004, -0.029, -0.018], [0.024, 0.011, 0.036], [0.009, -0.01, 0.013], [0.039, -0.07, -0.082], [2.915, -1.181, -1.802], [0.024, 0.016, 0.005], [0.034, -0.042, -0.003], [-0.007, 0.005, 0.006], [-0.022, -0.012, 0.004], [0.009, -0.009, 0.014], [0.001, 0.003, 0.001], [-0.006, 0.0, 0.0], [-0.002, 0.021, -0.004], [-0.015, 0.011, -0.005], [-3.023, 1.259, 1.856], [0.002, 0.004, -0.001], [-0.002, 0.005, -0.002], [0.004, 0.007, -0.007], [0.009, 0.001, -0.008], [0.004, 0.011, -0.002]]}

CC(=O)C[C@H]1C(=O)N[C@@H]1CCO

{"atoms": ["C", "C", "O", "C", "C", "C", "O", "N", "C", "C", "C", "O", "H", "H", "H", "H", "H", "H", "H", "H", "H", "H", "H", "H", "H"],
 "positions": [[-1.554, -3.139, 0.414], [-1.157, -1.705, 0.199], [-1.684, -1.025, -0.66], [-0.077, -1.169, 1.104], [0.254, 0.298, 0.939], [1.475, 0.685, 1.79], [1.71, 0.755, 2.967], [2.237, 0.878, 0.67], [1.129, 0.702, -0.283], [0.764, 1.979, -1.015], [-0.428, 1.854, -1.953], [-1.655, 1.732, -1.266], [-2.256, -3.452, -0.352], [-2.016, -3.238, 1.397], [-0.675, -3.781, 0.408], [-0.372, -1.367, 2.139], [0.818, -1.78, 0.94], [-0.509, 0.863, 1.069], [3.138, 1.316, 0.567], [1.307, -0.116, -0.986], [1.633, 2.298, -1.598], [0.556, 2.762, -0.283], [-0.497, 2.758, -2.558], [-0.279, 1.013, -2.638], [-1.761, 0.803, -1.027]],
 "forces": [[-0.027, 0.011, -0.009], [-0.003, 0.042, -0.025], [0.013, -0.028, 0.034], [0.083, -0.081, 0.002], [4.847, -3.577, -0.856], [0.068, -0.063, -0.104], [-0.001, 0.01, 0.061], [0.047, 0.029, 0.025], [0.073, -0.076, -0.018], [-0.03, -0.007, 0.003], [0.001, 0.039, -0.006], [0.01, -0.027, 0.022], [0.007, 0.005, 0.002], [-0.002, -0.001, 0.001], [0.019, -0.014, -0.002], [0.002, -0.002, 0.0], [-0.017, -0.01, 0.007], [-5.081, 3.744, 0.862], [-0.014, -0.003, -0.004], [0.0, 0.015, 0.009], [0.002, -0.004, 0.006], [0.001, 0.013, 0.0], [0.004, -0.014, 0.009], [0.0, -0.019, -0.011], [-0.003, 0.019, -0.006]]}

C#CC/C(O)=C\C(C)(C)C

{"atoms": ["C", "C", "C", "C", "O", "C", "C", "C", "C", "C", "H", "H", "H", "H", "H", "H", "H", "H", "H", "H", "H", "H", "H", "H"],
 "positions": [[-3.893, 1.646, -0.627], [-2.789, 1.483, -0.172], [-1.478, 1.212, 0.421], [-1.276, -0.264, 0.657], [-2.352, -0.897, 1.228], [-0.165, -0.973, 0.441], [1.18, -0.511, -0.087], [2.131, -1.708, -0.015], [1.778, 0.614, 0.763], [1.089, -0.073, -1.553], [-4.856, 1.813, -1.044], [-0.699, 1.608, -0.223], [-1.413, 1.738, 1.377], [-3.153, -0.428, 0.971], [-0.246, -2.022, 0.7], [1.755, -2.537, -0.616], [3.118, -1.435, -0.389], [2.239, -2.055, 1.013], [1.88, 0.237, 2.012], [1.177, 1.521, 0.735], [2.776, 0.867, 0.401], [0.442, 0.793, -1.688], [0.693, -0.88, -2.169], [2.08, 0.191, -1.928]],
 "forces": [[0.001, 0.0, 0.0], [-0.001, 0.006, -0.005], [0.008, -0.017, 0.002], [0.001, -0.021, -0.001], [0.002, 0.019, -0.01], [-0.042, 0.016, -0.018], [0.028, -0.117, 0.238], [0.013, 0.003, 0.007], [0.243, -1.023, 3.145], [0.028, 0.073, 0.023], [-0.002, 0.0, -0.001], [-0.002, 0.004, 0.0], [0.002, 0.003, 0.009], [0.009, -0.008, 0.006], [0.007, -0.004, 0.003], [-0.006, -0.008, -0.019], [-0.005, -0.003, 0.003], [-0.008, 0.015, -0.008], [-0.299, 1.166, -3.747], [-0.004, -0.043, 0.197], [0.03, -0.062, 0.18], [-0.008, 0.011, -0.01], [0.006, -0.008, 0.02], [0.002, -0.001, -0.012]]}

C/N=C(/C)C(C)C

{"atoms": ["C", "N", "C", "C", "C", "C", "C", "H", "H", "H", "H", "H", "H", "H", "H", "H", "H", "H", "H", "H"],
 "positions": [[0.664, 1.859, 1.582], [0.464, 1.822, 0.139], [0.203, 0.707, -0.423], [-0.005, 0.715, -1.912], [0.042, -0.62, 0.295], [-1.44, -0.861, 0.593], [0.627, -1.79, -0.49], [-0.179, 1.436, 2.133], [0.784, 2.895, 1.887], [1.565, 1.316, 1.874], [0.791, 0.17, -2.419], [-0.015, 1.743, -2.263], [-0.947, 0.231, -2.178], [0.572, -0.557, 1.246], [-2.012, -0.928, -0.333], [-1.948, 0.106, 1.311], [-1.57, -1.797, 1.134], [1.675, -1.622, -0.742], [0.079, -1.959, -1.416], [0.563, -2.702, 0.103]],
 "forces": [[-0.027, 0.005, 0.003], [0.007, -0.044, -0.005], [0.002, 0.066, -0.006], [-0.02, 0.004, 0.014], [-0.063, 0.163, 0.148], [-1.217, 2.511, 1.82], [-0.067, -0.037, 0.01], [0.012, 0.001, -0.014], [0.002, -0.001, -0.004], [0.017, -0.003, 0.004], [-0.004, 0.003, -0.004], [0.002, -0.016, 0.001], [0.013, 0.006, -0.003], [-0.001, 0.0, -0.011], [-0.084, 0.161, 0.095], [1.503, -2.936, -2.18], [-0.078, 0.12, 0.141], [-0.016, 0.014, 0.014], [0.004, -0.003, -0.02], [0.011, -0.013, -0.002]]}

CC[C@H]1C(=O)NC(=O)[C@@H]1c1cccs1

{"atoms": ["C", "C", "C", "C", "O", "N", "C", "O", "C", "C", "C", "C", "C", "S", "H", "H", "H", "H", "H", "H", "H", "H", "H", "H", "H"],
 "positions": [[-0.508, 0.437, 2.495], [0.085, 1.572, 1.672], [-0.097, 1.356, 0.176], [0.372, 2.551, -0.635], [0.148, 3.715, -0.419], [1.109, 2.071, -1.704], [1.294, 0.7, -1.707], [1.873, 0.077, -2.556], [0.672, 0.161, -0.414], [-0.09, -1.104, -0.626], [0.345, -2.38, -0.401], [-0.613, -3.366, -0.766], [-1.757, -2.818, -1.267], [-1.677, -1.107, -1.296], [-0.034, -0.516, 2.263], [-0.397, 0.602, 3.432], [-1.574, 0.332, 2.294], [-0.379, 2.521, 1.937], [1.153, 1.674, 1.884], [-1.164, 1.25, -0.038], [1.485, 2.671, -2.421], [1.523, -0.075, 0.234], [1.32, -2.599, 0.006], [-0.46, -4.428, -0.658], [-2.643, -3.321, -1.612]],
 "forces": [[-0.688, -1.076, -5.923], [-0.018, -0.068, -0.107], [0.042, 0.023, -0.013], [0.003, 0.015, -0.002], [-0.003, 0.002, 0.001], [-0.004, -0.025, -0.003], [0.031, -0.002, -0.034], [-0.023, 0.019, 0.025], [0.016, -0.002, 0.035], [-0.004, -0.011, 0.0], [-0.049, 0.026, -0.013], [0.034, -0.017, 0.011], [-0.021, 0.016, -0.015], [0.009, -0.013, 0.005], [-0.028, -0.006, -0.106], [0.758, 1.122, 6.232], [-0.025, -0.024, -0.108], [-0.011, 0.019, 0.009], [-0.006, 0.003, 0.007], [-0.016, -0.004, 0.002], [-0.002, -0.002, 0.004], [-0.021, 0.006, -0.014], [0.032, -0.013, 0.008], [-0.007, 0.006, -0.002], [0.003, 0.003, 0.003]]}

COC/C=C\N(C)C

{"atoms": ["C", "O", "C", "C", "C", "N", "C", "C", "H", "H", "H", "H", "H", "H", "H", "H", "H", "H", "H", "H", "H"],
 "positions": [[-1.722, -0.604, 2.369], [-1.605, -1.056, 1.038], [-1.781, -0.004, 0.091], [-0.769, 1.102, 0.177], [0.533, 1.102, -0.177], [1.355, 0.11, -0.657], [2.506, 0.546, -1.419], [0.814, -1.161, -1.089], [-2.696, -0.133, 2.538], [-1.634, -1.477, 3.01], [-0.937, 0.112, 2.62], [-2.778, 0.427, 0.225], [-1.766, -0.498, -0.877], [-1.107, 2.031, 0.615], [1.073, 2.03, -0.024], [3.269, -0.231, -1.401], [2.256, 0.757, -2.466], [2.872, 1.34, -1.028], [0.293, -1.083, -2.05], [1.639, -1.863, -1.208], [0.133, -1.552, -0.339]],
 "forces": [[0.003, -0.024, -0.008], [0.002, 0.004, 0.015], [0.018, 0.01, 0.012], [-0.016, -0.005, -0.009], [0.058, 0.001, -0.01], [-0.079, -0.158, -0.029], [-2.281, -5.019, -2.522], [-0.037, 0.016, 0.032], [-0.014, 0.008, 0.001], [0.003, 0.01, -0.002], [0.004, 0.003, -0.003], [-0.009, 0.0, 0.003], [0.001, -0.002, -0.012], [-0.004, 0.001, 0.001], [-0.002, 0.005, 0.0], [-0.044, -0.066, -0.047], [-0.027, -0.095, -0.032], [2.416, 5.304, 2.622], [0.002, -0.002, -0.001], [-0.002, 0.009, -0.004], [0.008, 0.001, -0.007]]}